Conformers, calculated (gas phase, atoms numbered as in the SMILES, hydrogens last, machine-learned potential, ±0.4 kJ/mol)

COc1cccc(NS(=O)(=O)c2cncs2)c1NN

| conformer | shape | relative energy (kJ/mol) |
| --- | --- | --- |
| 1 | C1-O2-C3-C4 0°; C6-C7-N8-S9 -53°; C7-N8-S9-O10 -169°; N8-S9-C12-C13 -95°; C7-C17-N18-N19 -49° | 0.00 |
| 2 | C1-O2-C3-C4 1°; C6-C7-N8-S9 -57°; C7-N8-S9-O10 59°; N8-S9-C12-C13 -97°; C7-C17-N18-N19 -45° | 0.08 |
| 3 | C1-O2-C3-C4 0°; C6-C7-N8-S9 59°; C7-N8-S9-O10 172°; N8-S9-C12-C13 -80°; C7-C17-N18-N19 110° | 0.51 |
| 4 | C1-O2-C3-C4 1°; C6-C7-N8-S9 33°; C7-N8-S9-O10 167°; N8-S9-C12-C13 -106°; C7-C17-N18-N19 52° | 0.79 |
| 5 | C1-O2-C3-C4 -1°; C6-C7-N8-S9 41°; C7-N8-S9-O10 -60°; N8-S9-C12-C13 -95°; C7-C17-N18-N19 51° | 0.85 |

COc1cccc(OC(=O)c2ccccc2)c1

| conformer | shape | relative energy (kJ/mol) |
| --- | --- | --- |
| 1 | C1-O2-C3-C4 -178°; C6-C7-O8-C9 126°; C7-O8-C9-O10 0°; O8-C9-C11-C12 178° | 0.00 |
| 2 | C1-O2-C3-C4 -180°; C6-C7-O8-C9 102°; C7-O8-C9-O10 0°; O8-C9-C11-C12 -3° | 0.72 |
| 3 | C1-O2-C3-C4 -179°; C6-C7-O8-C9 65°; C7-O8-C9-O10 2°; O8-C9-C11-C12 1° | 1.35 |
| 4 | C1-O2-C3-C4 2°; C6-C7-O8-C9 -64°; C7-O8-C9-O10 -1°; O8-C9-C11-C12 -2° | 1.36 |
| 5 | C1-O2-C3-C4 0°; C6-C7-O8-C9 -123°; C7-O8-C9-O10 2°; O8-C9-C11-C12 179° | 1.91 |

COc1cccc(O[C@@H]2CC[C@@H]3CCCCCC[C@@H]3C2)c1

| conformer | shape | relative energy (kJ/mol) |
| --- | --- | --- |
| 1 | C1-O2-C3-C4 -180°; C6-C7-O8-C9 4°; C7-O8-C9-C10 -162°; O8 on C9 equatorial; C13 on C12 axial; C18 on C19 equatorial | 0.00 |
| 2 | C1-O2-C3-C4 -1°; C6-C7-O8-C9 174°; C7-O8-C9-C10 -75°; O8 on C9 equatorial; C13 on C12 axial; C18 on C19 equatorial | 0.32 |
| 3 | C1-O2-C3-C4 0°; C6-C7-O8-C9 7°; C7-O8-C9-C10 -164°; O8 on C9 equatorial; C13 on C12 axial; C18 on C19 equatorial | 1.81 |
| 4 | C1-O2-C3-C4 179°; C6-C7-O8-C9 2°; C7-O8-C9-C10 -161°; O8 on C9 equatorial; C13 on C12 axial; C18 on C19 equatorial | 3.36 |
| 5 | C1-O2-C3-C4 2°; C6-C7-O8-C9 1°; C7-O8-C9-C10 -160°; O8 on C9 equatorial; C13 on C12 axial; C18 on C19 equatorial | 5.13 |